**Conformers (computed, gas phase, atoms numbered as in the SMILES, hydrogens last, ±0.1 kcal/mol)**

C#Cc1ccc(C[C@@H](Cc2cc(CO)ncn2)C(F)F)c(NO)c1:

| conformer | shape | relative energy (kcal/mol) |
| --- | --- | --- |
| 1 | C5-C6-C7-C8 -104°; C6-C7-C8-C9 39°; C7-C8-C9-C10 -77°; C8-C9-C10-C11 137°; C11-C12-C13-O14 170°; hydrogen bond O14-H···N15 2.02 Å | 0.00 |
| 2 | C5-C6-C7-C8 -105°; C6-C7-C8-C9 41°; C7-C8-C9-C10 -77°; C8-C9-C10-C11 134°; C11-C12-C13-O14 4° | 0.55 |
| 3 | C5-C6-C7-C8 71°; C6-C7-C8-C9 51°; C7-C8-C9-C10 -85°; C8-C9-C10-C11 129°; C11-C12-C13-O14 172°; hydrogen bond O14-H···N15 2.02 Å | 1.55 |
| 4 | C5-C6-C7-C8 100°; C6-C7-C8-C9 161°; C7-C8-C9-C10 -68°; C8-C9-C10-C11 153°; C11-C12-C13-O14 -179°; hydrogen bond O14-H···N15 2.01 Å; hydrogen bond N22-H···N17 2.09 Å | 3.83 |
| 5 | C5-C6-C7-C8 101°; C6-C7-C8-C9 160°; C7-C8-C9-C10 -67°; C8-C9-C10-C11 146°; C11-C12-C13-O14 2°; hydrogen bond N22-H···N17 2.11 Å | 4.13 |

C#Cc1ccc(CC)c2c1CCCC2:

| conformer | shape | relative energy (kcal/mol) |
| --- | --- | --- |
| 1 | C5-C6-C7-C8 89° | 0.00 |
| 2 | C5-C6-C7-C8 -5° | 0.44 |
| 3 | C5-C6-C7-C8 102° | 2.38 |
| 4 | C5-C6-C7-C8 1° | 3.29 |